Electron affinities of radicals (calculated, isolated molecules, 298.15 K, ±0.5 kcal/mol)

radical: anion, electron affinity (kcal/mol)
COP(=O)(OC)OCCC[CH]C#N: COP(=O)(OC)OCCC[CH-]C#N, 36.7
COP(=O)(CCC[CH]C#N)OC: COP(=O)(CCC[CH-]C#N)OC, 38.0
[CH2]C(=O)OCCCCOP(=O)(OC)OC: [CH2-]C(=O)OCCCCOP(=O)(OC)OC, 47.4
COOCCCC[O]: COOCCCC[O-], 50.7
COP(=O)(OC)OCCCC[S]: COP(=O)(OC)OCCCC[S-], 54.5